Bond lengths and angles, calculated (isolated molecules, atoms numbered as in the SMILES, hydrogens last):

FC(F)(F)O[C@@]1(C(F)(F)F)CCC[C@H]2CCCC[C@H]21:

bond     length (Å)
F1-C2    1.334
C2-F3    1.341
C2-F4    1.324
C2-O5    1.337
O5-C6    1.456
C6-C7    1.542
C7-F8    1.332
C7-F9    1.333
C7-F10   1.338
C6-C11   1.530
C11-C12  1.530
C12-C13  1.522
C13-C14  1.527
C14-C15  1.530
C15-C16  1.523
C16-C17  1.522
C17-C18  1.525
C18-C19  1.534
C19-C6   1.542
C19-C14  1.542
C11-H20  1.088
C11-H21  1.087
C12-H22  1.089
C12-H23  1.090
C13-H24  1.092
C13-H25  1.092
C14-H26  1.091
C15-H27  1.092
C15-H28  1.094
C16-H29  1.091
C16-H30  1.093
C17-H31  1.091
C17-H32  1.094
C18-H33  1.088
C18-H34  1.092
C19-H35  1.094

angle       value (degrees)
F1-C2-F3    106.7
F1-C2-F4    108.0
F1-C2-O5    114.1
F3-C2-F4    107.4
F3-C2-O5    113.1
F4-C2-O5    107.2
C2-O5-C6    124.2
O5-C6-C7    100.4
O5-C6-C11   114.9
O5-C6-C19   105.6
C7-C6-C11   111.2
C7-C6-C19   111.7
C11-C6-C19  112.3
C6-C7-F8    111.4

FC(F)(F)O[C@@]1(/C=N/c2cc(C#CCl)ncn2)CS1:

bond      length (Å)
F1-C2     1.327
C2-F3     1.320
C2-F4     1.331
C2-O5     1.357
O5-C6     1.395
C6-C7     1.480
C7=N8     1.270
N8-C9     1.408
C9:C10    1.389
C10:C11   1.391
C11-C12   1.431
C12#C13   1.206
C13-Cl14  1.631
C11:N15   1.343
N15:C16   1.329
C16:N17   1.333
C6-C18    1.483
C18-S19   1.806
S19-C6    1.812
N17:C9    1.333
C7-H20    1.090
C10-H21   1.078
C16-H22   1.082
C18-H23   1.081
C18-H24   1.080

angle       value (degrees)
F1-C2-F3    109.1
F1-C2-F4    107.5
F1-C2-O5    113.3
F3-C2-F4    107.9
F3-C2-O5    108.1
F4-C2-O5    110.9
C2-O5-C6    118.8
O5-C6-C7    115.7
O5-C6-C18   114.3
O5-C6-S19   119.4
C7-C6-C18   117.5
C7-C6-S19   115.2
C18-C6-S19  65.6
C6-C7-N8    120.9

FC(F)(F)O[C@@]1(/C=N\c2cc(C#CCl)ncn2)CS1:

bond      length (Å)
F1-C2     1.326
C2-F3     1.334
C2-F4     1.319
C2-O5     1.356
O5-C6     1.406
C6-C7     1.506
C7=N8     1.266
N8-C9     1.400
C9:C10    1.391
C10:C11   1.388
C11-C12   1.432
C12#C13   1.206
C13-Cl14  1.632
C11:N15   1.346
N15:C16   1.326
C16:N17   1.335
C6-C18    1.478
C18-S19   1.812
S19-C6    1.805
N17:C9    1.332
C7-H20    1.086
C10-H21   1.079
C16-H22   1.082
C18-H23   1.081
C18-H24   1.080

angle       value (degrees)
F1-C2-F3    107.4
F1-C2-F4    108.4
F1-C2-O5    112.4
F3-C2-F4    108.8
F3-C2-O5    112.4
F4-C2-O5    107.4
C2-O5-C6    117.4
O5-C6-C7    115.6
O5-C6-C18   113.6
O5-C6-S19   118.5
C7-C6-C18   117.3
C7-C6-S19   116.6
C18-C6-S19  66.1
C6-C7-N8    127.0

FC(F)(F)O[C@@]1(Cc2ccc3nnncc3c2)CCCSC1:

bond     length (Å)
F1-C2    1.324
C2-F3    1.337
C2-F4    1.346
C2-O5    1.333
O5-C6    1.455
C6-C7    1.544
C7-C8    1.505
C8:C9    1.420
C9:C10   1.372
C10:C11  1.409
C11:N12  1.371
N12:N13  1.284
N13:N14  1.373
N14:C15  1.308
C15:C16  1.412
C16:C17  1.409
C6-C18   1.530
C18-C19  1.527
C19-C20  1.519
C20-S21  1.804
S21-C22  1.798
C22-C6   1.527
C17:C8   1.377
C16:C11  1.398
C7-H23   1.091
C7-H24   1.088
C9-H25   1.082
C10-H26  1.080
C15-H27  1.084
C17-H28  1.082
C18-H29  1.094
C18-H30  1.091
C19-H31  1.092
C19-H32  1.087
C20-H33  1.093
C20-H34  1.089
C22-H35  1.092
C22-H36  1.089

angle       value (degrees)
F1-C2-F3    107.5
F1-C2-F4    107.5
F1-C2-O5    107.9
F3-C2-F4    105.9
F3-C2-O5    113.8
F4-C2-O5    113.9
C2-O5-C6    122.8
O5-C6-C7    109.9
O5-C6-C18   113.7
O5-C6-C22   103.3
C7-C6-C18   109.1
C7-C6-C22   109.2
C18-C6-C22  111.6
C6-C7-C8    114.7